# Conformers, computed (isolated molecules, atoms numbered as in the SMILES, hydrogens last, ±0.4 kJ/mol)

## CN(C)[C@H]1C[C@@H](CN)[C@H](C(=O)c2scnc2Oc2cnn[nH]2)C1

conformer,shape,ΔE (kJ/mol)
1,C1-N2-C4-C5 -177°; C5-C6-C7-N8 62°; C6-C7-N8-H36 32°; C6-C9-C10-O11 -87°; C9-C10-C12-S13 -177°; hydrogen bond N22-H···N8 1.92 Å,0.00
2,C1-N2-C4-C5 174°; C5-C6-C7-N8 61°; C6-C7-N8-H36 164°; C6-C9-C10-O11 -14°; C9-C10-C12-S13 172°; hydrogen bond N22-H···N15 2.24 Å,10.54
3,C1-N2-C4-C5 54°; C5-C6-C7-N8 62°; C6-C7-N8-H36 83°; C6-C9-C10-O11 -13°; C9-C10-C12-S13 170°; hydrogen bond N22-H···N15 2.25 Å,13.07
4,C1-N2-C4-C5 -177°; C5-C6-C7-N8 -69°; C6-C7-N8-H36 -58°; C6-C9-C10-O11 -19°; C9-C10-C12-S13 176°; hydrogen bond N22-H···N15 2.15 Å,17.75
5,C1-N2-C4-C5 -178°; C5-C6-C7-N8 -180°; C6-C7-N8-H36 -67°; C6-C9-C10-O11 -10°; C9-C10-C12-S13 177°,23.51

## CN(C)[C@H]1C[C@@H](CN)[C@@H](C(=O)c2scnc2Oc2cnn[nH]2)C1

conformer,shape,ΔE (kJ/mol)
1,C1-N2-C4-C5 -177°; C5-C6-C7-N8 -173°; C6-C7-N8-H36 70°; C6-C9-C10-O11 83°; C9-C10-C12-S13 -166°; hydrogen bond N22-H···N15 2.17 Å,0.00
2,C1-N2-C4-C5 -178°; C5-C6-C7-N8 62°; C6-C7-N8-H36 89°; C6-C9-C10-O11 23°; C9-C10-C12-S13 -178°; hydrogen bond N8-H···O11 2.20 Å; hydrogen bond N22-H···N15 2.11 Å,12.97
3,C1-N2-C4-C5 169°; C5-C6-C7-N8 169°; C6-C7-N8-H36 68°; C6-C9-C10-O11 30°; C9-C10-C12-S13 176°; hydrogen bond N22-H···N15 2.13 Å,13.24
4,C1-N2-C4-C5 -71°; C5-C6-C7-N8 -172°; C6-C7-N8-H36 -169°; C6-C9-C10-O11 89°; C9-C10-C12-S13 -169°,14.85
5,C1-N2-C4-C5 -49°; C5-C6-C7-N8 169°; C6-C7-N8-H36 69°; C6-C9-C10-O11 36°; C9-C10-C12-S13 174°,20.66

## CSc1cnccc1/N=C(\NN)c1cccc(C(=O)O)n1

conformer,shape,ΔE (kJ/mol)
1,C1-S2-C3-C4 -122°; C7-C8-N9-C10 -90°; N9-C10-N11-N12 -20°; C10-N11-N12-H29 -44°; N9-C10-C13-C14 -8°; hydrogen bond O20-H···N21 2.04 Å,0.00
2,C1-S2-C3-C4 0°; C7-C8-N9-C10 95°; N9-C10-N11-N12 15°; C10-N11-N12-H29 50°; N9-C10-C13-C14 2°,1.98
3,C1-S2-C3-C4 0°; C7-C8-N9-C10 -85°; N9-C10-N11-N12 -20°; C10-N11-N12-H29 -43°; N9-C10-C13-C14 -2°,2.11
4,C1-S2-C3-C4 -119°; C7-C8-N9-C10 -107°; N9-C10-N11-N12 -6°; C10-N11-N12-H29 -60°; N9-C10-C13-C14 0°,7.60
5,C1-S2-C3-C4 -115°; C7-C8-N9-C10 -115°; N9-C10-N11-N12 -6°; C10-N11-N12-H29 -99°; N9-C10-C13-C14 -3°; hydrogen bond O20-H···N21 2.02 Å,8.66

## C1CC1[C@H]1CS1

conformer,shape,ΔE (kJ/mol)
1,C2-C3-C4-C5 -52°,0.00
2,C2-C3-C4-C5 -179°,2.57
3,C2-C3-C4-C5 52°,4.16